Proton affinities (calculated, gas phase, 298.15 K, machine-learned potential, ±1.9 kJ/mol):

CSC1CCC(Cc2ccccc2)C1

| ion formed | atom | proton affinity (kJ/mol) |
| --- | --- | --- |
| C[SH+]C1CCC(Cc2ccccc2)C1 | S | 884.8 |

CSC1CCC(Cl)C1

| ion formed | atom | proton affinity (kJ/mol) |
| --- | --- | --- |
| C[SH+]C1CCC(Cl)C1 | S | 861.4 |

CSC1CCC(F)C1

| ion formed | atom | proton affinity (kJ/mol) |
| --- | --- | --- |
| C[SH+]C1CCC(F)C1 | S | 864.2 |